Conformers, calculated (gas phase, atoms numbered as in the SMILES, hydrogens last, from a machine-learned potential, ±0.4 kJ/mol):

**CS(=O)(=O)c1ncccc1[C@H](CO)C(=O)[C@H]1CCC[C@H]2C[C@H]21**

conformer: shape | energy above the lowest (kJ/mol)
1: C1-S2-C5-N6 -4°; C9-C10-C11-C12 73°; C10-C11-C12-O13 -59°; C11-C12-O13-H32 -61°; C10-C11-C14-O15 98°; hydrogen bond O13-H···O15 2.05 Å | 0.0
2: C1-S2-C5-N6 -3°; C9-C10-C11-C12 72°; C10-C11-C12-O13 -61°; C11-C12-O13-H32 -64°; C10-C11-C14-O15 106°; hydrogen bond O13-H···O15 2.07 Å | 2.8
3: C1-S2-C5-N6 12°; C9-C10-C11-C12 31°; C10-C11-C12-O13 -74°; C11-C12-O13-H32 -63°; C10-C11-C14-O15 27° | 17.3
4: C1-S2-C5-N6 0°; C9-C10-C11-C12 76°; C10-C11-C12-O13 -67°; C11-C12-O13-H32 165°; C10-C11-C14-O15 3° | 23.8

**CS(=O)(=O)c1ncccc1[C@H](CO)C(=O)[C@@H]1CCC[C@H]2C[C@H]21**

1: C1-S2-C5-N6 -4°; C9-C10-C11-C12 71°; C10-C11-C12-O13 -62°; C11-C12-O13-H32 -65°; C10-C11-C14-O15 111°; hydrogen bond O13-H···O15 2.08 Å | 0.0
2: C1-S2-C5-N6 -7°; C9-C10-C11-C12 73°; C10-C11-C12-O13 50°; C11-C12-O13-H32 48°; C10-C11-C14-O15 68°; hydrogen bond O13-H···O4 1.96 Å | 0.9
3: C1-S2-C5-N6 -3°; C9-C10-C11-C12 65°; C10-C11-C12-O13 -178°; C11-C12-O13-H32 69°; C10-C11-C14-O15 110°; hydrogen bond O13-H···O15 2.20 Å | 14.5
4: C1-S2-C5-N6 -27°; C9-C10-C11-C12 -113°; C10-C11-C12-O13 157°; C11-C12-O13-H32 65°; C10-C11-C14-O15 157°; hydrogen bond O13-H···O15 2.05 Å | 18.8
5: C1-S2-C5-N6 -7°; C9-C10-C11-C12 59°; C10-C11-C12-O13 59°; C11-C12-O13-H32 179°; C10-C11-C14-O15 98° | 19.0